**Tautomeric equilibria (computed, isolated molecules, 298.15 K, machine-learned potential, ±0.7 kcal/mol)**

tautomer A	tautomer B	ΔH (A to B) (kcal/mol)	ΔG (A to B) (kcal/mol)	B at equilibrium (%)
COC1(C(N)=O)CC1	COC1(C(=N)O)CC1	13.0	13.3	<1
OCc1ccnc(Cc2ccccc2)n1	OCC1=CC=NC(=Cc2ccccc2)N1	21.4	21.0	<1
OCc1ccnc(Cc2ccccc2)n1	OCC1=NC(=Cc2ccccc2)NC=C1	17.2	17.3	<1